Distorted molecules: calculated forces (eV/Å, ±0.009) and positions (Å); atoms in the order of the SMILES, hydrogens last

# C=C[C@H]1CC[C@@H](c2ccc(C)cc2)C1=O

Energy above the relaxed shape: 0.487 eV

atom Fx Fy Fz x y z
C1 0.597 -1.747 0.907 -3.092 0.653 -2.206
C2 1.357 -0.638 -2.395 -3.251 0.017 -1.014
C3 0.876 0.578 -2.008 -2.655 -1.353 -0.647
C4 -1.754 1.087 2.077 -1.721 -2.029 -1.784
C5 0.623 -1.779 0.558 -0.374 -1.383 -1.535
C6 -0.677 0.612 -0.255 -0.232 -1.365 0.005
C7 0.280 1.187 0.201 0.753 -0.376 0.538
C8 -0.997 -0.755 -0.223 1.932 -0.769 1.182
C9 0.521 0.894 0.373 2.847 0.144 1.662
C10 -0.760 -0.323 -0.697 2.639 1.516 1.504
C11 1.560 -1.083 1.593 3.611 2.527 2.012
C12 1.121 1.351 0.893 1.459 1.919 0.826
C13 0.797 -1.724 0.143 0.526 1.021 0.387
C14 1.019 0.373 1.016 -1.696 -1.128 0.479
O15 -0.129 -0.206 -0.447 -1.982 -0.769 1.601
H16 -0.589 0.597 0.696 -2.505 0.182 -3.026
H17 -0.194 0.463 -0.234 -3.529 1.614 -2.350
H18 -0.780 0.687 1.145 -3.800 0.470 -0.251
H19 -0.673 -0.690 0.291 -3.456 -1.972 -0.327
H20 -0.162 0.195 -0.924 -2.151 -1.872 -2.741
H21 0.427 -0.397 0.053 -1.764 -3.088 -1.584
H22 -0.106 0.635 -0.076 0.422 -2.014 -1.962
H23 0.168 0.559 -0.352 -0.350 -0.382 -1.908
H24 0.060 -0.455 -0.072 0.031 -2.344 0.385
H25 0.201 0.099 -0.029 2.069 -1.834 1.345
H26 -0.154 -0.160 -0.179 3.737 -0.170 2.202
H27 -0.086 0.819 -0.608 3.557 3.457 1.509
H28 -0.150 -0.117 -0.637 3.463 2.735 3.097
H29 -1.295 0.398 -0.222 4.684 2.150 1.974
H30 -0.076 -0.850 -0.104 1.307 3.013 0.728
H31 -1.026 0.391 -0.483 -0.339 1.355 -0.108

# C=C(C)[C@H]1N[C@H]1CC#N

Energy above the relaxed shape: 0.620 eV

atom Fx Fy Fz x y z
C1 -1.534 1.002 -4.079 0.543 -1.476 1.401
C2 2.890 -1.772 7.986 0.049 -1.162 0.056
C3 0.206 -0.256 -2.065 0.725 -1.714 -1.077
C4 -1.506 0.876 -1.179 -1.082 -0.306 -0.037
N5 0.284 -0.127 0.100 -1.590 0.471 1.099
C6 -0.185 0.250 -0.093 -0.976 1.178 -0.025
C7 0.014 -0.025 -0.024 0.328 1.864 0.296
C8 -0.001 0.007 -0.002 1.127 2.061 -0.915
N9 -0.005 -0.007 0.008 1.735 2.195 -1.889
H10 -0.057 0.026 -0.114 0.053 -1.072 2.275
H11 0.005 -0.011 -0.144 1.403 -2.116 1.537
H12 0.109 -0.102 -0.280 1.089 -0.894 -1.699
H13 0.135 -0.091 -0.290 -0.003 -2.270 -1.673
H14 -0.114 0.093 0.236 1.559 -2.373 -0.849
H15 -0.269 0.217 -0.068 -1.817 -0.699 -0.731
H16 0.022 -0.067 -0.046 -2.599 0.540 1.055
H17 0.011 0.004 0.032 -1.625 1.717 -0.705
H18 0.010 -0.019 0.017 0.894 1.253 0.996
H19 -0.014 0.000 0.005 0.145 2.831 0.761